Enthalpies of isomers, calculated (isolated molecules, 298.15 K):

C10H9N3O2 (±0.2 kcal/mol)

isomer                        relative enthalpy (kcal/mol)
O=C(C/C=N\O)c1ccc2[nH]ccc2n1  0.0
O=C(C/C=N/O)c1ccc2[nH]ccc2n1  0.6

C9H15ClO (±0.2 kcal/mol)

isomer                     relative enthalpy (kcal/mol)
COC[C@@H]1C=CCC[C@H]1CCl   0.0
COC[C@@H]1C=CCC[C@@H]1CCl  0.6

C12H7F3N4O5 (±1 kcal/mol)

isomer                                                       relative enthalpy (kcal/mol)
N#Cc1nc(C(F)(F)F)c2c(c1C(=O)C[N+](=O)[O-])C[C@@H](C(N)=O)O2  0.0
Cc1ncc(OC(=O)c2ncnc(C(F)(F)F)c2[N+](=O)[O-])cc1O             12.0
O=C(Oc1ncc(CO)cc1C(F)(F)F)c1cnncc1[N+](=O)[O-]               31.9

C16H17F2NO3S2 (±0.3 kcal/mol)

isomer                                                 relative enthalpy (kcal/mol)
C#CSc1cc(S)ccc1C(=O)O[C@@H]1[C@@H](CN)CCO[C@H]1C(F)F   0.0
C#CSc1cc(S)ccc1C(=O)O[C@@H]1[C@H](CN)CCO[C@H]1C(F)F    1.5
C#CSc1cc(S)ccc1C(=O)O[C@@H]1[C@H](CN)CCO[C@@H]1C(F)F   2.8
C#CSc1cc(S)ccc1C(=O)O[C@@H]1[C@@H](CN)CCO[C@@H]1C(F)F  3.6

C11H11N5O2 (±0.3 kcal/mol)

isomer                             relative enthalpy (kcal/mol)
COc1cnc(/N=C/c2ncccc2C(N)=O)[nH]1  0.0
COc1cnc(/N=C\c2ncccc2C(N)=O)[nH]1  1.5

C18H29N3 (±0.9 kcal/mol)

isomer                                                relative enthalpy (kcal/mol)
c1nc(NC[C@@H]2CC[C@@]34CCCC[C@@H]3CCC[C@H]4C2)c[nH]1  0.0
CC[C@@]12CCCC[C@]1(C)CCC[C@]2(N)Cc1cncnc1             8.8
CC(C)[C@@]1(CNc2ccccc2)C[C@H]2CCNC[C@@H]2CN1          10.0